## Computed geometry (gas phase, Å, at the energy minimum)

48
C18H25N3O2
N -3.3843 0.1120 -0.4875
C -3.1997 -1.1390 -0.0545
C -0.7892 -0.9796 1.3876
H 1.7748 1.1490 -3.1276
H 2.5463 2.6659 -2.7439
H -4.1701 -3.3039 1.3230
H 3.6493 0.5376 -1.8365
H -0.8329 -2.6073 4.8938
C 0.0069 -0.2067 0.9113
C -3.2247 -1.3690 1.4332
C 0.9242 0.7516 0.2935
H -0.6031 -3.5881 3.4276
N 3.4816 1.9889 -0.3171
C 1.9639 0.0558 -0.5900
C -2.8955 -1.9977 -2.1330
N -2.9680 -2.2114 -0.8192
H -5.2974 -1.9640 1.5534
H 0.3723 3.3125 -2.0428
H 1.4457 -0.5279 -1.3513
H -2.7042 -2.8658 -2.7513
H -0.5381 2.3889 0.0936
H -3.3872 -0.4025 1.9082
H -3.4323 1.3137 -2.1561
C 2.8597 1.0800 -1.2875
C 4.2558 1.2469 0.6685
H 4.8751 3.5283 -0.1940
H 0.1867 -2.0002 3.5682
H 3.6138 0.6232 1.2849
C 2.0029 1.8318 -2.3069
C 0.1476 1.7855 -0.4907
C 0.6911 2.3214 -1.7403
O -0.3817 1.3611 -1.7470
H 5.0174 0.6038 0.1996
H -2.9727 -0.5726 -3.7519
H -1.6886 -2.8733 1.4564
H 1.4448 1.2995 1.0830
C -1.8477 -1.8745 1.8825
H 5.1304 2.4590 -1.5854
O -1.8685 -1.9532 3.2930
C -4.3186 -2.3523 1.8322
C -0.7118 -2.5705 3.8152
H -4.3003 -2.5164 2.9067
H 2.5386 -0.6464 0.0103
C -3.3011 0.2990 -1.8049
C -3.0496 -0.7386 -2.6886
H 3.8093 3.6455 -1.5809
H 4.7628 1.9514 1.3244
C 4.3660 2.9489 -0.9614
SMILES: CO[C@H](C#C[C@H]1C[C@H](N(C)C)C[C@H]2O[C@@H]12)[C@H](C)c1ncccn1

42
C12H19ClFNO6S2
O 2.1513 1.3881 -0.9328
H 0.4435 -5.3974 0.3896
H 0.9817 4.9829 -0.9841
H -3.3163 2.4033 0.2186
O 0.2177 2.6028 -1.8965
C -2.2600 0.1413 1.2369
H -2.7840 1.4667 -1.1714
H 0.3783 0.2831 0.7203
H -1.2070 1.9255 1.4264
S 0.8615 1.9873 -0.7688
C 0.6946 -4.3684 0.1279
H -1.0996 0.2121 -1.9641
C 1.0847 -4.2580 -1.3365
Cl -0.8993 -3.6418 2.1848
H 3.4790 2.6221 2.6706
H 1.5326 -4.0614 0.7551
C -1.5085 1.3001 0.5830
F -1.5046 -0.3384 2.2861
H 3.5059 3.5851 1.2030
C -2.4388 2.0785 -0.3405
H 0.4750 -0.5219 -1.6511
S -2.7312 -1.1913 0.1220
C 1.0413 3.3096 0.4610
C -0.4752 -0.2402 -1.1959
O 2.8206 4.8106 -0.1961
H 1.4190 -3.2464 -1.5531
H -1.3976 -2.1448 -1.5432
C -0.2264 0.7529 -0.0565
O -0.0154 -4.4925 -2.2103
H -3.2030 0.5047 1.6481
H -1.3871 -3.8135 -0.0901
N 3.0150 3.0179 1.8734
H -1.9514 2.9569 -0.7558
H -0.2206 -5.4292 -2.1971
C -0.4959 -3.4882 0.4416
H 0.0216 3.5952 0.7240
O 1.0364 2.0955 2.4861
H 1.9090 -4.9391 -1.5561
C -1.1382 -1.5071 -0.6939
O -0.1892 -2.1674 0.1205
C 1.6693 4.4679 -0.3013
C 1.7112 2.7569 1.7161
SMILES: C[C@H]1[C@H](F)S[C@H](O[C@H](Cl)CCO)C[C@H]1S(=O)(=O)[C@H](C=O)C(N)=O